Computed electron affinities of radicals (gas phase, 298.15 K, ±0.5 kcal/mol)

{"radical": "[O]C1CCCC(Br)C1", "anion": "[O-]C1CCCC(Br)C1", "electron_affinity_kcal_per_mol": 54.9}
{"radical": "[O]B(O)C(NF)C(=O)O", "anion": "O=C(O)C(NF)B([O-])O", "electron_affinity_kcal_per_mol": 102.8}
{"radical": "[O]C(=O)C(NF)B(O)O", "anion": "O=C([O-])C(NF)B(O)O", "electron_affinity_kcal_per_mol": 104.1}